## Calculated enthalpies of isomers (gas phase, 298.15 K)

### C7H8N2O2 (±0.5 kcal/mol)

isomer: enthalpy above the lowest of these (kcal/mol)
- CCc1ccnc([N+](=O)[O-])c1: 74.7
- COc1cc(C(N)=O)ccn1: 4.9
- NCc1ccnc(C(=O)O)c1: 0.0

### C9H5FN8S (±0.3 kcal/mol)

- Cc1nc(F)nc2nnnc(/N=N\c3cscn3)c12: 4.0
- Cc1nc(F)nc2nnnc(/N=N/c3cscn3)c12: 0.0

### C5H11NO4S (±0.2 kcal/mol)

- N[C@H]1CCC[C@@H]1OS(=O)(=O)O: 0.1
- N[C@H]1CCC[C@H]1OS(=O)(=O)O: 0.0

### C6H10FNO (±0.19 kcal/mol)

- CC(=O)C[C@H]1N[C@H]1CF: 0.4
- CC(=O)C[C@H]1N[C@@H]1CF: 0.0

### C4H6F2O (±0.17 kcal/mol)

- C[C@H]1O[C@H]1C(F)F: 1.3
- C[C@H]1O[C@@H]1C(F)F: 0.0

### C12H10BBrFNO5 (±0.3 kcal/mol)

- CO[C@H]1c2cc(Oc3cc(F)no3)cc(Br)c2[C@H]1B(O)O: 0.8
- CO[C@H]1c2cc(Oc3cc(F)no3)cc(Br)c2[C@@H]1B(O)O: 0.0

### C12H15NO3 (±0.7 kcal/mol)

- COc1ccc(C/C(CC(C)=O)=N/O)cc1: 67.7
- COc1ccc(/C(CCC(C)=O)=N/O)cc1: 67.6
- C=C[C@H](OC/C=C\NC(C)=O)c1ccco1: 66.1
- C=C[C@H](OC(=O)CN)c1ccc(OC)cc1: 46.7
- C=C[C@H](OC(=O)CCN)Oc1ccccc1: 41.7
- CC(=O)O[C@H](C[C@@H]1CO1)c1ccc(N)cc1: 41.5
- C=C[C@H](OC)OC(=O)Cc1ccc(N)cc1: 40.1
- C=C[C@H](CO)OC(=O)Cc1ccc(N)cc1: 32.9
- CC(=O)CC[C@H](OC(C)=O)c1ccncc1: 18.6
- CC(=O)C[C@H](OC(C)=O)c1ccc(N)cc1: 12.5
- CC(=O)NC[C@H](OC(C)=O)c1ccccc1: 3.3
- CC(=O)O[C@H](CCc1ccccc1)C(N)=O: 0.0

### C15H17N3O3 (±0.3 kcal/mol)

- O=C(c1nccnc1NO)C1(C#C[C@H]2C[C@@H]2CO)CCC1: 4.5
- O=C(c1nccnc1NO)C1(C#C[C@H]2C[C@H]2CO)CCC1: 0.0